**Vibrations (computed, isolated molecules, harmonic)**

**CN(c1cnccn1)c1nnn[nH]1, C6H7N7**

Frequencies (harmonic, cm-1): 43, 80, 121, 171, 178, 236, 312, 342, 368, 390, 429, 540, 583, 626, 644, 727, 740, 753, 774, 850, 888, 928, 983, 1015, 1022, 1043, 1071, 1091, 1118, 1158, 1161, 1169, 1214, 1234, 1266, 1335, 1359, 1378, 1447, 1477, 1481, 1518, 1521, 1530, 1580, 1627, 1635, 3048, 3118, 3186, 3189, 3211, 3216, 3625
Zero-point energy: 393 kJ/mol
Entropy at 298.15 K (vibrations below 60 cm^-1 counted as 60): 418.9 J/(mol K)
Rotational constants (GHz): 2.056, 0.543, 0.431

**CP(C)c1ncc(C(C)(C)C)nc1Cl, C10H16ClN2P**

Frequencies (harmonic, cm-1): 33, 51, 65, 128, 136, 166, 169, 183, 205, 231, 234, 262, 274, 281, 300, 308, 325, 360, 378, 419, 434, 469, 478, 514, 600, 668, 670, 691, 733, 796, 822, 835, 887, 905, 921, 935, 951, 960, 967, 972, 1050, 1053, 1073, 1153, 1185, 1242, 1247, 1256, 1312, 1315, 1332, 1336, 1396, 1399, 1429, 1454, 1460, 1464, 1474, 1482, 1485, 1497, 1498, 1508, 1514, 1531, 1537, 1591, 3030, 3032, 3035, 3035, 3040, 3105, 3107, 3109, 3113, 3121, 3128, 3128, 3131, 3144, 3144, 3211
Zero-point energy: 644 kJ/mol
Entropy at 298.15 K (vibrations below 60 cm^-1 counted as 60): 525.9 J/(mol K)
Rotational constants (GHz): 0.988, 0.327, 0.270

**FC(F)c1c[nH]nn1, C3H3F2N3**

Frequencies (harmonic, cm-1): 5, 147, 205, 385, 449, 592, 611, 707, 739, 808, 831, 986, 1033, 1058, 1092, 1124, 1136, 1267, 1290, 1361, 1381, 1433, 1512, 1611, 3132, 3297, 3664
Zero-point energy: 191 kJ/mol
Entropy at 298.15 K (vibrations below 60 cm^-1 counted as 60): 341.9 J/(mol K)
Rotational constants (GHz): 5.021, 1.360, 1.321